Effects of one substituent (calculated, gas phase, 298.15 K, machine-learned potential, ±2 kJ/mol)

Bond dissociation enthalpy:

substituent: molecule; product; bond dissociation enthalpy (kJ/mol)
phenyl: NC(=O)CCCCc1ccccc1; [CH2]CCC(N)=O + [CH2]c1ccccc1; 325.5
methylthio: CSCCCCC(N)=O; [CH2]SC + [CH2]CCC(N)=O; 343.2
dimethylamino: CN(C)CCCCC(N)=O; [CH2]N(C)C + [CH2]CCC(N)=O; 346.5
amino: NCCCCC(N)=O; [CH2]N + [CH2]CCC(N)=O; 347.8
cyano: N#CCCCCC(N)=O; [CH2]C#N + [CH2]CCC(N)=O; 356.3
acetyl: CC(=O)CCCCC(N)=O; [CH2]C(C)=O + [CH2]CCC(N)=O; 362.0
cyclopropyl: NC(=O)CCCCC1CC1; [CH2]CCC(N)=O + [CH2]C1CC1; 362.5
azidocarbonyl: [N-]=[N+]=NC(=O)CCCCC(N)=O; [CH2]C(=O)N=[N+]=[N-] + [CH2]CCC(N)=O; 363.5
carboxy: NC(=O)CCCCC(=O)O; [CH2]CCC(N)=O + [CH2]C(=O)O; 364.1
methoxy: COCCCCC(N)=O; [CH2]OC + [CH2]CCC(N)=O; 364.7
hydroxymethyl: NC(=O)CCCCCO; [CH2]CCC(N)=O + [CH2]CO; 377.3
acetoxy: CC(=O)OCCCCC(N)=O; [CH2]OC(C)=O + [CH2]CCC(N)=O; 384.3

Oxidation of the C(=O)-H group with hydrogen peroxide with OO:

substituent: molecule; product; reaction enthalpy (kJ/mol)
dimethylphosphino: CC(C=O)P(C)C; CC(C(=O)O)P(C)C + O; -372.4
carboxymethyl: CC(C=O)CC(=O)O; CC(CC(=O)O)C(=O)O + O; -370.4
fluoromethyl: CC(C=O)CF; CC(CF)C(=O)O + O; -370.1
4-nitrophenyl: CC(C=O)c1ccc([N+](=O)[O-])cc1; CC(C(=O)O)c1ccc([N+](=O)[O-])cc1 + O; -369.0
cyanomethyl: CC(C=O)CC#N; CC(CC#N)C(=O)O + O; -368.6
carbamoyl: CC(C=O)C(N)=O; CC(C(N)=O)C(=O)O + O; -368.6
cyclopropyl: CC(C=O)C1CC1; CC(C(=O)O)C1CC1 + O; -368.2
4-methoxyphenyl: COc1ccc(C(C)C=O)cc1; COc1ccc(C(C)C(=O)O)cc1 + O; -367.2
trifluoromethyl: CC(C=O)C(F)(F)F; CC(C(=O)O)C(F)(F)F + O; -363.3
carboxy: CC(C=O)C(=O)O; CC(C(=O)O)C(=O)O + O; -363.3
fluoro: CC(F)C=O; CC(F)C(=O)O + O; -362.2
chloro: CC(Cl)C=O; CC(Cl)C(=O)O + O; -360.7

Proton affinity:

substituent: molecule; product; proton affinity (kJ/mol)
nitro: O=[N+]([O-])c1cc(C(F)(F)F)no1; O=[N+]([O-])c1cc(C(F)(F)F)[nH+]o1; 744.2
trifluoromethyl: FC(F)(F)c1cc(C(F)(F)F)on1; FC(F)(F)c1cc(C(F)(F)F)o[nH+]1; 766.7
formyl: O=Cc1cc(C(F)(F)F)no1; O=Cc1cc(C(F)(F)F)[nH+]o1; 779.4
fluoro: Fc1cc(C(F)(F)F)no1; Fc1cc(C(F)(F)F)[nH+]o1; 782.9
bromo: FC(F)(F)c1cc(Br)on1; FC(F)(F)c1cc(Br)o[nH+]1; 798.3
methoxycarbonyl: COC(=O)c1cc(C(F)(F)F)no1; COC(=O)c1cc(C(F)(F)F)[nH+]o1; 801.6
ethynyl: C#Cc1cc(C(F)(F)F)no1; C#Cc1cc(C(F)(F)F)[nH+]o1; 810.1
mercapto: FC(F)(F)c1cc(S)on1; FC(F)(F)c1cc(S)o[nH+]1; 820.0
ethyl: CCc1cc(C(F)(F)F)no1; CCc1cc(C(F)(F)F)[nH+]o1; 833.1
benzyl: FC(F)(F)c1cc(Cc2ccccc2)on1; FC(F)(F)c1cc(Cc2ccccc2)o[nH+]1; 841.2
methoxy: COc1cc(C(F)(F)F)no1; COc1cc(C(F)(F)F)[nH+]o1; 841.2
dimethylamino: CN(C)c1cc(C(F)(F)F)no1; CN(C)c1cc(C(F)(F)F)[nH+]o1; 888.7